**Heats of reaction, calculated (isolated molecules, 298.15 K, ±0.03 eV)**

{"reaction": "CN(C)c1cc(C=O)nc(N(C)C)c1 + O -> CN(C)c1cc(C(O)O)nc(N(C)C)c1", "heat_of_reaction_ev": -0.226, "gibbs_energy_of_reaction_ev": 0.270}
{"reaction": "CN(C)c1cc(C=O)nc(N(C)C)c1 + OO -> CN(C)c1cc(C(=O)O)nc(N(C)C)c1 + O", "heat_of_reaction_ev": -3.854, "gibbs_energy_of_reaction_ev": -3.782}
{"reaction": "C#CC1CCCCC1C#C + ClCl -> C#CC1CCC(Cl)CC1C#C + Cl", "heat_of_reaction_ev": -1.383, "gibbs_energy_of_reaction_ev": -1.378}
{"reaction": "C#CC1CCCCC1C#C + ClCl -> C#CC1CCCC(Cl)C1C#C + Cl", "heat_of_reaction_ev": -1.326, "gibbs_energy_of_reaction_ev": -1.318}
{"reaction": "FC(F)(F)c1nnon1 + C -> Cc1nnon1 + FC(F)F", "heat_of_reaction_ev": -0.370, "gibbs_energy_of_reaction_ev": -0.448}
{"reaction": "C=C(C)CC(CN)P(C)C + ClCl -> C=C(C)C(Cl)C(CN)P(C)C + Cl", "heat_of_reaction_ev": -1.305, "gibbs_energy_of_reaction_ev": -1.247}
{"reaction": "C=C(C)CC(CN)P(C)C + ClCl -> C=C(C)CC(CN)P(C)CCl + Cl", "heat_of_reaction_ev": -1.132, "gibbs_energy_of_reaction_ev": -1.095}
{"reaction": "COC(=O)c1ccccc1Br + Cl -> COC(=O)c1ccccc1Cl + Br", "heat_of_reaction_ev": 0.038, "gibbs_energy_of_reaction_ev": 0.038}
{"reaction": "COC(=O)c1ccccc1Br + ClCl -> O=C(OCCl)c1ccccc1Br + Cl", "heat_of_reaction_ev": -1.229, "gibbs_energy_of_reaction_ev": -1.189}
{"reaction": "OC(Br)CCl + ClCl -> OC(Cl)(Br)CCl + Cl", "heat_of_reaction_ev": -1.158, "gibbs_energy_of_reaction_ev": -1.133}
{"reaction": "OC(Br)CCl + N -> NC(O)CCl + Br", "heat_of_reaction_ev": -0.065, "gibbs_energy_of_reaction_ev": -0.035}